Effects of one substituent, computed (isolated molecules, 298.15 K, ±0.5 kcal/mol):

Deprotonation enthalpy

substituent	molecule	product	deprotonation enthalpy (kcal/mol)
carboxy	O=C(O)COP(=O)(O)O	O=C(O)COP(=O)([O-])O	312.8
cyano	N#CCOP(=O)(O)O	N#CCOP(=O)([O-])O	316.8
nitro	O=[N+]([O-])COP(=O)(O)O	O=[N+]([O-])COP(=O)([O-])O	317.9
cyanomethyl	N#CCCOP(=O)(O)O	N#CCCOP(=O)([O-])O	320.3
methoxy	COCOP(=O)(O)O	COCOP(=O)([O-])O	325.9
2-thienyl	O=P(O)(O)OCc1cccs1	O=P([O-])(O)OCc1cccs1	326.7
propynyl	CC#CCOP(=O)(O)O	CC#CCOP(=O)([O-])O	327.4
ethyl	CCCOP(=O)(O)O	CCCOP(=O)([O-])O	329.3

Proton affinity

substituent	molecule	product	proton affinity (kcal/mol)
fluoro	OCc1ccc(F)nc1	OCc1ccc(F)[nH+]c1	216.0
trifluoromethyl	OCc1ccc(C(F)(F)F)nc1	OCc1ccc(C(F)(F)F)[nH+]c1	216.9
hydroxy	OCc1ccc(O)nc1	OCc1ccc(O)[nH+]c1	222.0
acetyl	CC(=O)c1ccc(CO)cn1	CC(=O)c1ccc(CO)c[nH+]1	226.5
methylthio	CSc1ccc(CO)cn1	CSc1ccc(CO)c[nH+]1	227.4
vinyl	C=Cc1ccc(CO)cn1	C=Cc1ccc(CO)c[nH+]1	229.0
amino	Nc1ccc(CO)cn1	Nc1ccc(CO)c[nH+]1	229.7
hydroxymethyl	OCc1ccc(CO)nc1	OCc1ccc(CO)[nH+]c1	231.3

substituent	molecule	product	proton affinity (kcal/mol)
hydroxymethyl	COC(=O)CC(=O)CO	COC(=O)CC(=[OH+])CO	197.9
mercapto	COC(=O)CC(=O)S	COC(=O)CC(=[OH+])S	205.3
acetoxy	COC(=O)CC(=O)OC(C)=O	COC(=O)CC(=[OH+])OC(C)=O	205.8
benzyl	COC(=O)CC(=O)Cc1ccccc1	COC(=O)CC(=[OH+])Cc1ccccc1	211.8
isopropenyl	C=C(C)C(=O)CC(=O)OC	C=C(C)C(=[OH+])CC(=O)OC	212.6
tert-butyl	COC(=O)CC(=O)C(C)(C)C	COC(=O)CC(=[OH+])C(C)(C)C	213.0
phenyl	COC(=O)CC(=O)c1ccccc1	COC(=O)CC(=[OH+])c1ccccc1	216.1
dimethylamino	COC(=O)CC(=O)N(C)C	COC(=O)CC(=[OH+])N(C)C	226.2